# Enthalpies of isomers of C4H3N7O6S2, computed (isolated molecules, 298.15 K, ±0.013 eV)

| isomer | ΔH relative to the lowest isomer listed (eV) |
| --- | --- |
| N#CON(/C(=N/O)S(N)(=O)=O)c1nnsc1[N+](=O)[O-] | 0.000 |
| N#CON(/C(=N\O)S(N)(=O)=O)c1nnsc1[N+](=O)[O-] | 0.029 |